## Calculated isomers (gas phase, 298.15 K)

### C6H12O2Si (±0.8 kJ/mol)

isomer                         relative enthalpy (kJ/mol)
CC(=O)O[C@@H]1CC[C@@H]1[SiH3]  0.0
CC(=O)O[C@@H]1CC[C@H]1[SiH3]   1.2

### C18H19N3O (±4 kJ/mol)

isomer                                    relative enthalpy (kJ/mol)
CC(C)c1nccc(OCc2ccnc3ccccc23)c1N          0.0
CCOc1cc(CCCc2cccnc2)cc2ncncc12            13.4
CC(C)(C)c1ccnc(CC(=O)c2ccc3c[nH]nc3c2)c1  25.0
C[C@@H](COc1ccccc1)c1cccc(Cc2nc[nH]n2)c1  35.3
CC(C)(C)c1cc(COc2ccc3ccnnc3c2)ccn1        107.6
c1cc2c(cc1Oc1ccc3nn[nH]c3c1)CCCCCC2       113.3
c1cc2cc3cnncc3c(OC3CCCCCC3)c2cn1          119.6

### C9H12F2O (±0.9 kJ/mol)

isomer                        relative enthalpy (kJ/mol)
C=CO[C@@H](/C=C/C(=C)C)C(F)F  0.0
C=CO[C@@H](/C=C\C(=C)C)C(F)F  16.6

### C8H14O2 (±0.8 kJ/mol)

isomer                       relative enthalpy (kJ/mol)
CO[C@@H]1CC[C@H](C(C)=O)C1   0.0
CO[C@@H]1CC[C@@H](C(C)=O)C1  0.0

### C13H14N4O (±1.2 kJ/mol)

isomer                                relative enthalpy (kJ/mol)
Nc1cccc(N[C@@H]2Cc3ncncc3[C@@H]2O)c1  0.0
Nc1cccc(N[C@@H]2Cc3ncncc3[C@H]2O)c1   5.1

### C10H17NO (±0.9 kJ/mol)

isomer                    relative enthalpy (kJ/mol)
C=CC/C=C\N[C@@H](C=C)COC  0.0
C=CC/C=C/N[C@@H](C=C)COC  1.2

### C12H18N4O5 (±1.3 kJ/mol)

isomer                                                relative enthalpy (kJ/mol)
C[C@@H](COC(=O)ONc1cnon1)[C@H]1C[C@@H]2CCN[C@@H]2O1   0.0
C[C@@H](COC(=O)ONc1cnon1)[C@@H]1C[C@@H]2CCN[C@@H]2O1  11.0
C[C@@H](COC(=O)ONc1cnon1)[C@@H]1C[C@H]2CCN[C@@H]2O1   84.3
C[C@@H](COC(=O)ONc1cnon1)[C@@H]1C[C@@H]2CCN[C@H]2O1   85.4

### C15H16N2O5 (±4 kJ/mol)

isomer                                             relative enthalpy (kJ/mol)
COc1ccc([C@@](O)(NC(=O)O)c2cccc(O)c2)c(C)n1        0.0
COC(=O)[C@@H]1Cc2oc3ccncc3c2CCC[C@H]1[N+](=O)[O-]  333.1